Bond dissociation enthalpy by substituent (computed, gas phase, 298.15 K, from a machine-learned potential, ±0.02 eV)

{"substituent": "vinyl", "molecule": "C=CCCCCC", "product": "[CH2]C=C + [CH2]CCC", "bond_dissociation_enthalpy_ev": 3.227}
{"substituent": "isopropenyl", "molecule": "C=C(C)CCCCC", "product": "[CH2]C(=C)C + [CH2]CCC", "bond_dissociation_enthalpy_ev": 3.288}
{"substituent": "phenyl", "molecule": "CCCCCc1ccccc1", "product": "[CH2]CCC + [CH2]c1ccccc1", "bond_dissociation_enthalpy_ev": 3.346}
{"substituent": "propynyl", "molecule": "CC#CCCCCC", "product": "[CH2]C#CC + [CH2]CCC", "bond_dissociation_enthalpy_ev": 3.377}
{"substituent": "ethynyl", "molecule": "C#CCCCCC", "product": "C#C[CH2] + [CH2]CCC", "bond_dissociation_enthalpy_ev": 3.403}
{"substituent": "dimethylamino", "molecule": "CCCCCN(C)C", "product": "[CH2]CCC + [CH2]N(C)C", "bond_dissociation_enthalpy_ev": 3.493}
{"substituent": "methylthio", "molecule": "CCCCCSC", "product": "[CH2]CCC + [CH2]SC", "bond_dissociation_enthalpy_ev": 3.526}
{"substituent": "azido", "molecule": "CCCCCN=[N+]=[N-]", "product": "[CH2]CCC + [CH2]N=[N+]=[N-]", "bond_dissociation_enthalpy_ev": 3.530}
{"substituent": "amino", "molecule": "CCCCCN", "product": "[CH2]CCC + [CH2]N", "bond_dissociation_enthalpy_ev": 3.542}
{"substituent": "formyl", "molecule": "CCCCCC=O", "product": "[CH2]CCC + [CH2]C=O", "bond_dissociation_enthalpy_ev": 3.580}
{"substituent": "acetamido", "molecule": "CCCCCNC(C)=O", "product": "[CH2]CCC + [CH2]NC(C)=O", "bond_dissociation_enthalpy_ev": 3.599}
{"substituent": "mercapto", "molecule": "CCCCCS", "product": "[CH2]CCC + [CH2]S", "bond_dissociation_enthalpy_ev": 3.605}
{"substituent": "cyano", "molecule": "CCCCCC#N", "product": "[CH2]CCC + [CH2]C#N", "bond_dissociation_enthalpy_ev": 3.621}
{"substituent": "acetyl", "molecule": "CCCCCC(C)=O", "product": "[CH2]CCC + [CH2]C(C)=O", "bond_dissociation_enthalpy_ev": 3.637}
{"substituent": "methoxycarbonyl", "molecule": "CCCCCC(=O)OC", "product": "[CH2]CCC + [CH2]C(=O)OC", "bond_dissociation_enthalpy_ev": 3.720}
{"substituent": "carboxy", "molecule": "CCCCCC(=O)O", "product": "[CH2]CCC + [CH2]C(=O)O", "bond_dissociation_enthalpy_ev": 3.726}
{"substituent": "hydroxy", "molecule": "CCCCCO", "product": "[CH2]CCC + [CH2]O", "bond_dissociation_enthalpy_ev": 3.728}
{"substituent": "cyclopropyl", "molecule": "CCCCCC1CC1", "product": "[CH2]CCC + [CH2]C1CC1", "bond_dissociation_enthalpy_ev": 3.734}
{"substituent": "carbamoyl", "molecule": "CCCCCC(N)=O", "product": "[CH2]CCC + [CH2]C(N)=O", "bond_dissociation_enthalpy_ev": 3.740}
{"substituent": "methoxy", "molecule": "CCCCCOC", "product": "[CH2]CCC + [CH2]OC", "bond_dissociation_enthalpy_ev": 3.746}
{"substituent": "methyl", "molecule": "hexane (CCCCCC)", "product": "[CH2]C + [CH2]CCC", "bond_dissociation_enthalpy_ev": 3.830}
{"substituent": "isopropyl", "molecule": "CCCCCC(C)C", "product": "[CH2]CCC + [CH2]C(C)C", "bond_dissociation_enthalpy_ev": 3.839}
{"substituent": "chloro", "molecule": "CCCCCCl", "product": "[CH2]CCC + [CH2]Cl", "bond_dissociation_enthalpy_ev": 3.841}
{"substituent": "tert-butyl", "molecule": "CCCCCC(C)(C)C", "product": "[CH2]CCC + [CH2]C(C)(C)C", "bond_dissociation_enthalpy_ev": 3.841}
{"substituent": "ethyl", "molecule": "CCCCCCC", "product": "[CH2]CC + [CH2]CCC", "bond_dissociation_enthalpy_ev": 3.846}
{"substituent": "aminomethyl", "molecule": "CCCCCCN", "product": "[CH2]CCC + [CH2]CN", "bond_dissociation_enthalpy_ev": 3.847}
{"substituent": "2-oxopropyl", "molecule": "CCCCCCC(C)=O", "product": "[CH2]CCC + [CH2]CC(C)=O", "bond_dissociation_enthalpy_ev": 3.857}
{"substituent": "hydroxymethyl", "molecule": "CCCCCCO", "product": "[CH2]CCC + [CH2]CO", "bond_dissociation_enthalpy_ev": 3.858}
{"substituent": "allyl", "molecule": "C=CCCCCCC", "product": "[CH2]CC=C + [CH2]CCC", "bond_dissociation_enthalpy_ev": 3.861}
{"substituent": "methoxymethyl", "molecule": "CCCCCCOC", "product": "[CH2]CCC + [CH2]COC", "bond_dissociation_enthalpy_ev": 3.863}
{"substituent": "acetoxy", "molecule": "CCCCCOC(C)=O", "product": "[CH2]CCC + [CH2]OC(C)=O", "bond_dissociation_enthalpy_ev": 3.869}
{"substituent": "H", "molecule": "pentane (CCCCC)", "product": "[CH3] + [CH2]CCC", "bond_dissociation_enthalpy_ev": 3.872}
{"substituent": "dimethylphosphoryl", "molecule": "CCCCCP(C)(C)=O", "product": "[CH2]CCC + [CH2]P(C)(C)=O", "bond_dissociation_enthalpy_ev": 3.873}
{"substituent": "benzyl", "molecule": "CCCCCCc1ccccc1", "product": "[CH2]CCC + [CH2]Cc1ccccc1", "bond_dissociation_enthalpy_ev": 3.879}
{"substituent": "bromo", "molecule": "CCCCCBr", "product": "[CH2]CCC + [CH2]Br", "bond_dissociation_enthalpy_ev": 3.894}
{"substituent": "fluoromethyl", "molecule": "CCCCCCF", "product": "[CH2]CCC + [CH2]CF", "bond_dissociation_enthalpy_ev": 3.903}
{"substituent": "nitro", "molecule": "CCCCC[N+](=O)[O-]", "product": "[CH2]CCC + [CH2][N+](=O)[O-]", "bond_dissociation_enthalpy_ev": 3.946}
{"substituent": "fluoro", "molecule": "CCCCCF", "product": "[CH2]CCC + [CH2]F", "bond_dissociation_enthalpy_ev": 3.984}
{"substituent": "methylsulfonyl", "molecule": "CCCCCS(C)(=O)=O", "product": "[CH2]CCC + [CH2]S(C)(=O)=O", "bond_dissociation_enthalpy_ev": 4.021}
{"substituent": "trifluoromethyl", "molecule": "CCCCCC(F)(F)F", "product": "[CH2]CCC + [CH2]C(F)(F)F", "bond_dissociation_enthalpy_ev": 4.038}

{"substituent": "dimethylamino", "molecule": "Cc1ccc(N(C)C)cc1", "product": "Cc1[c]cc(N(C)C)cc1 + [H]", "bond_dissociation_enthalpy_ev": 4.854}
{"substituent": "tert-butyl", "molecule": "Cc1ccc(C(C)(C)C)cc1", "product": "Cc1[c]cc(C(C)(C)C)cc1 + [H]", "bond_dissociation_enthalpy_ev": 4.864}
{"substituent": "aminomethyl", "molecule": "Cc1ccc(CN)cc1", "product": "Cc1[c]cc(CN)cc1 + [H]", "bond_dissociation_enthalpy_ev": 4.866}
{"substituent": "cyclopropyl", "molecule": "(4-methylphenyl)cyclopropane (Cc1ccc(C2CC2)cc1)", "product": "Cc1[c]cc(C2CC2)cc1 + [H]", "bond_dissociation_enthalpy_ev": 4.866}
{"substituent": "isopropyl", "molecule": "Cc1ccc(C(C)C)cc1", "product": "Cc1[c]cc(C(C)C)cc1 + [H]", "bond_dissociation_enthalpy_ev": 4.867}
{"substituent": "methoxy", "molecule": "COc1ccc(C)cc1", "product": "COc1c[c]c(C)cc1 + [H]", "bond_dissociation_enthalpy_ev": 4.867}
{"substituent": "cyclobutyl", "molecule": "(4-methylphenyl)cyclobutane (Cc1ccc(C2CCC2)cc1)", "product": "Cc1[c]cc(C2CCC2)cc1 + [H]", "bond_dissociation_enthalpy_ev": 4.868}
{"substituent": "benzyl", "molecule": "Cc1ccc(Cc2ccccc2)cc1", "product": "Cc1[c]cc(Cc2ccccc2)cc1 + [H]", "bond_dissociation_enthalpy_ev": 4.869}
{"substituent": "amino", "molecule": "Cc1ccc(N)cc1", "product": "Cc1[c]cc(N)cc1 + [H]", "bond_dissociation_enthalpy_ev": 4.869}
{"substituent": "methylthio", "molecule": "CSc1ccc(C)cc1", "product": "CSc1c[c]c(C)cc1 + [H]", "bond_dissociation_enthalpy_ev": 4.870}
{"substituent": "ethyl", "molecule": "CCc1ccc(C)cc1", "product": "CCc1c[c]c(C)cc1 + [H]", "bond_dissociation_enthalpy_ev": 4.870}
{"substituent": "methyl", "molecule": "Cc1ccc(C)cc1", "product": "Cc1[c]cc(C)cc1 + [H]", "bond_dissociation_enthalpy_ev": 4.871}
{"substituent": "hydroxymethyl", "molecule": "Cc1ccc(CO)cc1", "product": "Cc1[c]cc(CO)cc1 + [H]", "bond_dissociation_enthalpy_ev": 4.873}
{"substituent": "methoxymethyl", "molecule": "COCc1ccc(C)cc1", "product": "COCc1c[c]c(C)cc1 + [H]", "bond_dissociation_enthalpy_ev": 4.873}
{"substituent": "H", "molecule": "toluene (Cc1ccccc1)", "product": "Cc1[c]cccc1 + [H]", "bond_dissociation_enthalpy_ev": 4.874}
{"substituent": "phenyl", "molecule": "(4-methylphenyl)benzene (Cc1ccc(-c2ccccc2)cc1)", "product": "Cc1[c]cc(-c2ccccc2)cc1 + [H]", "bond_dissociation_enthalpy_ev": 4.875}
{"substituent": "mercapto", "molecule": "Cc1ccc(S)cc1", "product": "Cc1[c]cc(S)cc1 + [H]", "bond_dissociation_enthalpy_ev": 4.875}
{"substituent": "acetamido", "molecule": "CC(=O)Nc1ccc(C)cc1", "product": "CC(=O)Nc1c[c]c(C)cc1 + [H]", "bond_dissociation_enthalpy_ev": 4.875}
{"substituent": "2-hydroxyethyl", "molecule": "Cc1ccc(CCO)cc1", "product": "Cc1[c]cc(CCO)cc1 + [H]", "bond_dissociation_enthalpy_ev": 4.878}
{"substituent": "hydroxy", "molecule": "Cc1ccc(O)cc1", "product": "Cc1[c]cc(O)cc1 + [H]", "bond_dissociation_enthalpy_ev": 4.878}
{"substituent": "2-oxopropyl", "molecule": "CC(=O)Cc1ccc(C)cc1", "product": "CC(=O)Cc1c[c]c(C)cc1 + [H]", "bond_dissociation_enthalpy_ev": 4.880}
{"substituent": "vinyl", "molecule": "C=Cc1ccc(C)cc1", "product": "C=Cc1c[c]c(C)cc1 + [H]", "bond_dissociation_enthalpy_ev": 4.880}
{"substituent": "acetyl", "molecule": "CC(=O)c1ccc(C)cc1", "product": "CC(=O)c1c[c]c(C)cc1 + [H]", "bond_dissociation_enthalpy_ev": 4.882}
{"substituent": "2-furyl", "molecule": "2-(4-methylphenyl)furan (Cc1ccc(-c2ccco2)cc1)", "product": "Cc1[c]cc(-c2ccco2)cc1 + [H]", "bond_dissociation_enthalpy_ev": 4.882}
{"substituent": "carboxymethyl", "molecule": "Cc1ccc(CC(=O)O)cc1", "product": "Cc1[c]cc(CC(=O)O)cc1 + [H]", "bond_dissociation_enthalpy_ev": 4.883}
{"substituent": "bromo", "molecule": "Cc1ccc(Br)cc1", "product": "Cc1[c]cc(Br)cc1 + [H]", "bond_dissociation_enthalpy_ev": 4.884}
{"substituent": "carbamoyl", "molecule": "Cc1ccc(C(N)=O)cc1", "product": "Cc1[c]cc(C(N)=O)cc1 + [H]", "bond_dissociation_enthalpy_ev": 4.885}
{"substituent": "chloro", "molecule": "Cc1ccc(Cl)cc1", "product": "Cc1[c]cc(Cl)cc1 + [H]", "bond_dissociation_enthalpy_ev": 4.885}
{"substituent": "formyl", "molecule": "Cc1ccc(C=O)cc1", "product": "Cc1[c]cc(C=O)cc1 + [H]", "bond_dissociation_enthalpy_ev": 4.888}
{"substituent": "fluoro", "molecule": "Cc1ccc(F)cc1", "product": "Cc1[c]cc(F)cc1 + [H]", "bond_dissociation_enthalpy_ev": 4.888}
{"substituent": "acetoxy", "molecule": "CC(=O)Oc1ccc(C)cc1", "product": "CC(=O)Oc1c[c]c(C)cc1 + [H]", "bond_dissociation_enthalpy_ev": 4.888}
{"substituent": "ethynyl", "molecule": "(4-methylphenyl)acetylene (C#Cc1ccc(C)cc1)", "product": "C#Cc1c[c]c(C)cc1 + [H]", "bond_dissociation_enthalpy_ev": 4.889}
{"substituent": "methoxycarbonyl", "molecule": "COC(=O)c1ccc(C)cc1", "product": "COC(=O)c1c[c]c(C)cc1 + [H]", "bond_dissociation_enthalpy_ev": 4.891}
{"substituent": "carboxy", "molecule": "Cc1ccc(C(=O)O)cc1", "product": "Cc1[c]cc(C(=O)O)cc1 + [H]", "bond_dissociation_enthalpy_ev": 4.896}
{"substituent": "azidocarbonyl", "molecule": "Cc1ccc(C(=O)N=[N+]=[N-])cc1", "product": "Cc1[c]cc(C(=O)N=[N+]=[N-])cc1 + [H]", "bond_dissociation_enthalpy_ev": 4.900}
{"substituent": "methylsulfonyl", "molecule": "Cc1ccc(S(C)(=O)=O)cc1", "product": "Cc1[c]cc(S(C)(=O)=O)cc1 + [H]", "bond_dissociation_enthalpy_ev": 4.902}
{"substituent": "sulfooxy", "molecule": "Cc1ccc(OS(=O)(=O)O)cc1", "product": "Cc1[c]cc(OS(=O)(=O)O)cc1 + [H]", "bond_dissociation_enthalpy_ev": 4.906}
{"substituent": "trifluoromethyl", "molecule": "Cc1ccc(C(F)(F)F)cc1", "product": "Cc1[c]cc(C(F)(F)F)cc1 + [H]", "bond_dissociation_enthalpy_ev": 4.906}
{"substituent": "cyano", "molecule": "Cc1ccc(C#N)cc1", "product": "Cc1[c]cc(C#N)cc1 + [H]", "bond_dissociation_enthalpy_ev": 4.907}
{"substituent": "nitro", "molecule": "Cc1ccc([N+](=O)[O-])cc1", "product": "Cc1[c]cc([N+](=O)[O-])cc1 + [H]", "bond_dissociation_enthalpy_ev": 4.913}

{"substituent": "isopropyl", "molecule": "CC(C)N1CCC(Cl)CC1=O", "product": "CC(C)N1[CH]CC(Cl)CC1=O + [H]", "bond_dissociation_enthalpy_ev": 3.928}
{"substituent": "tert-butyl", "molecule": "CC(C)(C)N1CCC(Cl)CC1=O", "product": "CC(C)(C)N1[CH]CC(Cl)CC1=O + [H]", "bond_dissociation_enthalpy_ev": 3.930}
{"substituent": "ethyl", "molecule": "CCN1CCC(Cl)CC1=O", "product": "CCN1[CH]CC(Cl)CC1=O + [H]", "bond_dissociation_enthalpy_ev": 3.932}
{"substituent": "aminomethyl", "molecule": "NCN1CCC(Cl)CC1=O", "product": "NCN1[CH]CC(Cl)CC1=O + [H]", "bond_dissociation_enthalpy_ev": 3.934}
{"substituent": "phenyl", "molecule": "O=C1CC(Cl)CCN1c1ccccc1", "product": "O=C1CC(Cl)C[CH]N1c1ccccc1 + [H]", "bond_dissociation_enthalpy_ev": 3.950}
{"substituent": "methyl", "molecule": "CN1CCC(Cl)CC1=O", "product": "CN1[CH]CC(Cl)CC1=O + [H]", "bond_dissociation_enthalpy_ev": 3.951}
{"substituent": "H", "molecule": "O=C1CC(Cl)CCN1", "product": "O=C1CC(Cl)C[CH]N1 + [H]", "bond_dissociation_enthalpy_ev": 3.959}
{"substituent": "benzyl", "molecule": "O=C1CC(Cl)CCN1Cc1ccccc1", "product": "O=C1CC(Cl)C[CH]N1Cc1ccccc1 + [H]", "bond_dissociation_enthalpy_ev": 3.971}
{"substituent": "cyclopropyl", "molecule": "O=C1CC(Cl)CCN1C1CC1", "product": "O=C1CC(Cl)C[CH]N1C1CC1 + [H]", "bond_dissociation_enthalpy_ev": 3.972}
{"substituent": "amino", "molecule": "NN1CCC(Cl)CC1=O", "product": "NN1[CH]CC(Cl)CC1=O + [H]", "bond_dissociation_enthalpy_ev": 3.976}
{"substituent": "hydroxymethyl", "molecule": "O=C1CC(Cl)CCN1CO", "product": "O=C1CC(Cl)C[CH]N1CO + [H]", "bond_dissociation_enthalpy_ev": 3.976}
{"substituent": "dimethylamino", "molecule": "CN(C)N1CCC(Cl)CC1=O", "product": "CN(C)N1[CH]CC(Cl)CC1=O + [H]", "bond_dissociation_enthalpy_ev": 3.980}
{"substituent": "hydroxy", "molecule": "O=C1CC(Cl)CCN1O", "product": "O=C1CC(Cl)C[CH]N1O + [H]", "bond_dissociation_enthalpy_ev": 3.988}
{"substituent": "mercapto", "molecule": "O=C1CC(Cl)CCN1S", "product": "O=C1CC(Cl)C[CH]N1S + [H]", "bond_dissociation_enthalpy_ev": 3.997}
{"substituent": "methoxy", "molecule": "CON1CCC(Cl)CC1=O", "product": "CON1[CH]CC(Cl)CC1=O + [H]", "bond_dissociation_enthalpy_ev": 4.005}
{"substituent": "methylthio", "molecule": "CSN1CCC(Cl)CC1=O", "product": "CSN1[CH]CC(Cl)CC1=O + [H]", "bond_dissociation_enthalpy_ev": 4.014}
{"substituent": "vinyl", "molecule": "C=CN1CCC(Cl)CC1=O", "product": "C=CN1[CH]CC(Cl)CC1=O + [H]", "bond_dissociation_enthalpy_ev": 4.041}
{"substituent": "bromo", "molecule": "O=C1CC(Cl)CCN1Br", "product": "O=C1CC(Cl)C[CH]N1Br + [H]", "bond_dissociation_enthalpy_ev": 4.042}
{"substituent": "ethynyl", "molecule": "C#CN1CCC(Cl)CC1=O", "product": "C#CN1[CH]CC(Cl)CC1=O + [H]", "bond_dissociation_enthalpy_ev": 4.058}
{"substituent": "chloro", "molecule": "O=C1CC(Cl)CCN1Cl", "product": "O=C1CC(Cl)C[CH]N1Cl + [H]", "bond_dissociation_enthalpy_ev": 4.059}
{"substituent": "acetamido", "molecule": "CC(=O)NN1CCC(Cl)CC1=O", "product": "CC(=O)NN1[CH]CC(Cl)CC1=O + [H]", "bond_dissociation_enthalpy_ev": 4.068}
{"substituent": "acetoxy", "molecule": "CC(=O)ON1CCC(Cl)CC1=O", "product": "CC(=O)ON1[CH]CC(Cl)CC1=O + [H]", "bond_dissociation_enthalpy_ev": 4.069}
{"substituent": "formyl", "molecule": "O=CN1CCC(Cl)CC1=O", "product": "O=CN1[CH]CC(Cl)CC1=O + [H]", "bond_dissociation_enthalpy_ev": 4.072}
{"substituent": "carbamoyl", "molecule": "NC(=O)N1CCC(Cl)CC1=O", "product": "NC(=O)N1[CH]CC(Cl)CC1=O + [H]", "bond_dissociation_enthalpy_ev": 4.082}
{"substituent": "methylsulfonyl", "molecule": "CS(=O)(=O)N1CCC(Cl)CC1=O", "product": "CS(=O)(=O)N1[CH]CC(Cl)CC1=O + [H]", "bond_dissociation_enthalpy_ev": 4.085}
{"substituent": "trifluoromethyl", "molecule": "O=C1CC(Cl)CCN1C(F)(F)F", "product": "O=C1CC(Cl)C[CH]N1C(F)(F)F + [H]", "bond_dissociation_enthalpy_ev": 4.088}
{"substituent": "acetyl", "molecule": "CC(=O)N1CCC(Cl)CC1=O", "product": "CC(=O)N1[CH]CC(Cl)CC1=O + [H]", "bond_dissociation_enthalpy_ev": 4.089}
{"substituent": "methoxycarbonyl", "molecule": "COC(=O)N1CCC(Cl)CC1=O", "product": "COC(=O)N1[CH]CC(Cl)CC1=O + [H]", "bond_dissociation_enthalpy_ev": 4.101}
{"substituent": "carboxy", "molecule": "O=C(O)N1CCC(Cl)CC1=O", "product": "O=C(O)N1[CH]CC(Cl)CC1=O + [H]", "bond_dissociation_enthalpy_ev": 4.110}
{"substituent": "cyano", "molecule": "N#CN1CCC(Cl)CC1=O", "product": "N#CN1[CH]CC(Cl)CC1=O + [H]", "bond_dissociation_enthalpy_ev": 4.120}
{"substituent": "fluoro", "molecule": "O=C1CC(Cl)CCN1F", "product": "O=C1CC(Cl)C[CH]N1F + [H]", "bond_dissociation_enthalpy_ev": 4.129}
{"substituent": "nitro", "molecule": "O=C1CC(Cl)CCN1[N+](=O)[O-]", "product": "O=C1CC(Cl)C[CH]N1[N+](=O)[O-] + [H]", "bond_dissociation_enthalpy_ev": 4.163}